Bonds broken and formed (calculated, isolated molecules, 298.15 K, bond dissociation enthalpies in kJ/mol, ±2 kJ/mol)

CC(=O)COC(=O)NCCc1ccccc1 + ClCl (chlorine) → ClCc1ccccc1 (chloromethylbenzene) + CC(=O)COC(=O)NCCl
Broken: C-C in CC(=O)COC(=O)NCCc1ccccc1 312.8, Cl-Cl in ClCl (chlorine) 242.0
Formed: C-Cl in ClCc1ccccc1 (chloromethylbenzene) 299.6, C-Cl in CC(=O)COC(=O)NCCl 331.1
ΔH = 554.8 - 630.7 = -75.9 kJ/mol

ON=C(CCl)c1cccs1 + S (hydrogen sulfide) → SCCl + ON=Cc1cccs1
Broken: C-C in ON=C(CCl)c1cccs1 386.3, S-H in S (hydrogen sulfide) 380.5
Formed: C-S in SCCl 297.5, C-H in ON=Cc1cccs1 434.7
ΔH = 766.8 - 732.2 = 34.6 kJ/mol